**Electron affinities of radicals (computed, isolated molecules, 298.15 K, ±0.5 kcal/mol)**

radical: anion | electron affinity (kcal/mol)
- CSC1(N[NH])CCCC1: CSC1(N[NH-])CCCC1 | 9.9